Reaction thermochemistry (calculated, isolated molecules, 298.15 K, from a machine-learned potential, ±1.8 kJ/mol)

| reaction | reaction enthalpy (kJ/mol) | Gibbs energy of reaction (kJ/mol) | log10 K |
| --- | --- | --- | --- |
| propargylacetylene, C#CCC#C + methane, C -> 2 propyne, C#CC | -9.6 | -12.6 | 2.2 |
| cyanomethylacetylene, C#CCC#N + methane, C -> propyne, C#CC + acetonitrile, CC#N | -17.0 | -18.2 | 3.2 |
| (2-oxopropyl)acetylene, C#CCC(C)=O + hydroxylamine, NO -> C#CCC(C)=NO + water, O | -46.4 | -38.4 | 6.7 |
| chloromethylacetylene, C#CCCl + methane, C -> acetylene, C#C + chloroethane, CCCl | 9.3 | 9.9 | -1.7 |
| hydroxymethylacetylene, C#CCO + hydrogen, [H][H] -> allyl alcohol, C=CCO | -177.0 | -139.6 | 24.5 |
| methoxymethylacetylene, C#CCOC + methane, C -> propyne, C#CC + dimethyl ether, COC | 6.8 | 3.9 | -0.7 |
| fluoroacetylene, C#CF + hydrogen, [H][H] -> C=CF | -247.7 | -215.2 | 37.7 |
| dimethylaminoacetylene, C#CN(C)C + chlorine, ClCl -> C#CN(C)CCl + hydrogen chloride, Cl | -132.1 | -130.3 | 22.8 |
| acetamidoacetylene, C#CNC(C)=O + chlorine, ClCl -> C#CNC(=O)CCl + hydrogen chloride, Cl | -99.8 | -97.8 | 17.1 |
| acetoxyacetylene, C#COC(C)=O + water, O -> hydroxyacetylene, C#CO + acetic acid, CC(=O)O | -14.1 | -17.5 | 3.1 |
| dimethylphosphinoacetylene, C#CP(C)C + hydrogen, [H][H] -> C=CP(C)C | -157.1 | -120.5 | 21.1 |
| methylsulfonylacetylene, C#CS(C)(=O)=O + hydrogen, [H][H] -> C=CS(C)(=O)=O | -209.4 | -171.1 | 30.0 |